Conformers, calculated (isolated molecules, atoms numbered as in the SMILES, hydrogens last, ±0.4 kJ/mol)

CCc1cccc(/C=C\CCO)c1

| conformer | shape | energy above the lowest (kJ/mol) |
| --- | --- | --- |
| 1 | C1-C2-C3-C4 78°; C6-C7-C8-C9 142°; C8-C9-C10-C11 111°; C9-C10-C11-O12 -61°; C10-C11-O12-H28 57° | 0.0 |
| 2 | C1-C2-C3-C4 -23°; C6-C7-C8-C9 -40°; C8-C9-C10-C11 111°; C9-C10-C11-O12 -61°; C10-C11-O12-H28 57° | 4.3 |
| 3 | C1-C2-C3-C4 92°; C6-C7-C8-C9 44°; C8-C9-C10-C11 116°; C9-C10-C11-O12 -65°; C10-C11-O12-H28 47° | 4.4 |
| 4 | C1-C2-C3-C4 93°; C6-C7-C8-C9 137°; C8-C9-C10-C11 118°; C9-C10-C11-O12 -68°; C10-C11-O12-H28 176° | 5.6 |
| 5 | C1-C2-C3-C4 87°; C6-C7-C8-C9 -45°; C8-C9-C10-C11 118°; C9-C10-C11-O12 -68°; C10-C11-O12-H28 176° | 6.4 |

CCc1cccc(/C=C/CN(C)C)c1

| conformer | shape | energy above the lowest (kJ/mol) |
| --- | --- | --- |
| 1 | C1-C2-C3-C4 87°; C6-C7-C8-C9 173°; C8-C9-C10-N11 125°; C9-C10-N11-C12 170° | 0.0 |
| 2 | C1-C2-C3-C4 88°; C6-C7-C8-C9 -10°; C8-C9-C10-N11 125°; C9-C10-N11-C12 -67° | 0.1 |
| 3 | C1-C2-C3-C4 -83°; C6-C7-C8-C9 171°; C8-C9-C10-N11 -126°; C9-C10-N11-C12 67° | 0.2 |
| 4 | C1-C2-C3-C4 -94°; C6-C7-C8-C9 -6°; C8-C9-C10-N11 -126°; C9-C10-N11-C12 -170° | 0.2 |
| 5 | C1-C2-C3-C4 -92°; C6-C7-C8-C9 13°; C8-C9-C10-N11 128°; C9-C10-N11-C12 -66° | 0.4 |

CCc1cccc(/C=C\CN(C)C)c1

| conformer | shape | energy above the lowest (kJ/mol) |
| --- | --- | --- |
| 1 | C1-C2-C3-C4 -107°; C6-C7-C8-C9 146°; C8-C9-C10-N11 93°; C9-C10-N11-C12 58° | 0.0 |
| 2 | C1-C2-C3-C4 -96°; C6-C7-C8-C9 -34°; C8-C9-C10-N11 92°; C9-C10-N11-C12 61° | 1.6 |
| 3 | C1-C2-C3-C4 88°; C6-C7-C8-C9 39°; C8-C9-C10-N11 141°; C9-C10-N11-C12 171° | 2.1 |
| 4 | C1-C2-C3-C4 88°; C6-C7-C8-C9 -49°; C8-C9-C10-N11 131°; C9-C10-N11-C12 170° | 5.5 |
| 5 | C1-C2-C3-C4 90°; C6-C7-C8-C9 91°; C8-C9-C10-N11 126°; C9-C10-N11-C12 169° | 8.0 |

CCc1cccc(/C=C/CN)c1

| conformer | shape | energy above the lowest (kJ/mol) |
| --- | --- | --- |
| 1 | C1-C2-C3-C4 -84°; C6-C7-C8-C9 -177°; C8-C9-C10-N11 124°; C9-C10-N11-H25 176° | 0.0 |
| 2 | C1-C2-C3-C4 83°; C6-C7-C8-C9 172°; C8-C9-C10-N11 124°; C9-C10-N11-H25 177° | 0.0 |
| 3 | C1-C2-C3-C4 -94°; C6-C7-C8-C9 170°; C8-C9-C10-N11 124°; C9-C10-N11-H25 178° | 0.1 |
| 4 | C1-C2-C3-C4 87°; C6-C7-C8-C9 -13°; C8-C9-C10-N11 -123°; C9-C10-N11-H25 67° | 0.3 |
| 5 | C1-C2-C3-C4 94°; C6-C7-C8-C9 -170°; C8-C9-C10-N11 116°; C9-C10-N11-H25 64° | 0.6 |

CCc1cccc(/C=C\CN)c1

| conformer | shape | energy above the lowest (kJ/mol) |
| --- | --- | --- |
| 1 | C1-C2-C3-C4 81°; C6-C7-C8-C9 144°; C8-C9-C10-N11 -142°; C9-C10-N11-H25 66° | 0.0 |
| 2 | C1-C2-C3-C4 -103°; C6-C7-C8-C9 140°; C8-C9-C10-N11 108°; C9-C10-N11-H25 -49° | 1.4 |
| 3 | C1-C2-C3-C4 90°; C6-C7-C8-C9 141°; C8-C9-C10-N11 106°; C9-C10-N11-H25 -49° | 1.8 |
| 4 | C1-C2-C3-C4 88°; C6-C7-C8-C9 139°; C8-C9-C10-N11 115°; C9-C10-N11-H25 179° | 2.2 |
| 5 | C1-C2-C3-C4 -85°; C6-C7-C8-C9 43°; C8-C9-C10-N11 -114°; C9-C10-N11-H25 64° | 2.3 |

CCc1cccc(/C=C/CS(C)(=O)=O)c1

| conformer | shape | energy above the lowest (kJ/mol) |
| --- | --- | --- |
| 1 | C1-C2-C3-C4 88°; C6-C7-C8-C9 171°; C8-C9-C10-S11 -115°; C9-C10-S11-C12 66° | 0.0 |
| 2 | C1-C2-C3-C4 79°; C6-C7-C8-C9 -175°; C8-C9-C10-S11 117°; C9-C10-S11-C12 -64° | 0.1 |
| 3 | C1-C2-C3-C4 -82°; C6-C7-C8-C9 -166°; C8-C9-C10-S11 117°; C9-C10-S11-C12 -66° | 0.1 |
| 4 | C1-C2-C3-C4 88°; C6-C7-C8-C9 14°; C8-C9-C10-S11 116°; C9-C10-S11-C12 -65° | 0.4 |
| 5 | C1-C2-C3-C4 87°; C6-C7-C8-C9 0°; C8-C9-C10-S11 116°; C9-C10-S11-C12 -64° | 0.5 |